Calculated positions (Å) and forces (eV/Å, ±0.009), distorted molecules. Atoms in the order of the SMILES, hydrogens last

C[S@@](=O)CN(C=O)Cc1ccncc1

Energy above the relaxed shape: 2.52 eV

26
positions, forces
C -0.37 0.45 3.56 -0.01 -0.01 -0.02
S 0.85 1.03 2.39 0.01 0.03 0.00
O 1.76 -0.11 2.11 0.00 0.00 -0.01
C -0.27 1.17 0.95 -0.02 -0.01 0.01
N -0.96 -0.05 0.61 0.03 -0.03 0.01
C -2.28 -0.16 0.91 -0.01 0.01 -0.01
O -2.93 0.68 1.50 0.01 -0.01 0.00
C -0.23 -1.12 -0.06 -0.06 0.02 0.01
C 0.40 -0.65 -1.35 -2.03 0.18 -0.81
C -0.38 -0.29 -2.45 0.50 -0.86 2.42
C 0.25 0.16 -3.60 -6.98 0.36 -1.97
N 1.36 0.37 -4.04 10.11 -1.06 4.37
C 2.32 -0.07 -2.66 -1.15 0.57 -1.77
C 1.78 -0.53 -1.46 1.43 0.80 -2.00
H 0.15 0.31 4.50 0.00 0.00 0.01
H -1.17 1.18 3.65 0.01 -0.01 0.00
H -0.77 -0.50 3.21 0.00 0.01 0.01
H 0.38 1.48 0.13 0.01 0.01 -0.01
H -1.00 1.94 1.17 0.01 0.00 0.00
H -2.71 -1.10 0.56 0.00 0.00 0.00
H 0.53 -1.51 0.60 0.02 -0.01 0.03
H -0.96 -1.91 -0.27 0.01 0.00 0.01
H -1.46 -0.35 -2.41 0.10 0.05 -0.12
H -0.33 0.44 -4.46 -1.94 -0.16 0.17
H 3.39 0.03 -2.78 -0.14 0.10 -0.29
H 2.42 -0.78 -0.63 0.10 0.03 -0.05

C#CC[SiH2]CSC

Energy above the relaxed shape: 0.96 eV

17
positions, forces
C -2.52 0.95 -1.55 1.18 -3.88 7.12
C -2.38 0.32 -0.48 0.56 1.75 -2.30
C -1.91 -0.25 0.84 -4.92 1.41 -0.92
Si -0.51 0.62 1.50 2.25 -0.44 2.41
C 0.98 0.41 0.43 -0.98 0.70 -2.81
S 1.39 -1.33 0.14 -0.22 0.33 0.92
C 2.53 -1.20 -1.21 -0.52 2.25 -0.66
H -2.72 1.36 -2.42 -0.92 1.82 -3.80
H -2.85 -0.10 1.54 1.90 -0.47 -1.04
H -1.79 -1.29 0.70 0.37 -1.33 0.10
H -0.16 -0.06 2.86 -0.37 0.52 -0.97
H -0.72 2.03 1.81 -0.26 0.40 -0.17
H 0.67 0.86 -0.62 0.47 -0.75 1.76
H 1.78 1.04 0.76 0.65 -0.03 0.32
H 2.83 -2.18 -1.39 0.41 -1.65 -0.74
H 2.02 -0.71 -2.07 0.50 -0.69 0.51
H 3.42 -0.62 -0.98 -0.11 0.05 0.27

COc1ccc(CC(=O)N(C)CC#N)cc1

Energy above the relaxed shape: 0.82 eV

30
positions, forces
C 0.33 0.15 4.53 3.58 -0.33 1.49
O 0.19 -0.98 3.78 -0.40 -2.32 -1.21
C 0.49 -0.95 2.46 -0.74 -0.62 -0.82
C 0.86 0.21 1.81 0.51 0.49 -1.04
C 1.07 0.23 0.41 -0.05 -1.78 0.15
C 0.90 -0.98 -0.34 -0.22 2.70 1.35
C 1.07 -0.97 -1.81 0.57 0.53 -1.17
C 0.66 0.36 -2.47 -1.98 -2.51 1.68
O 1.46 1.16 -2.81 1.12 1.57 -0.85
N -0.72 0.55 -2.55 1.04 1.50 -0.42
C -1.70 -0.22 -1.83 -2.02 1.58 -0.71
C -1.10 1.94 -2.88 -1.90 -2.08 0.12
C -1.21 2.78 -1.71 -0.74 2.33 3.83
N -1.36 3.42 -0.71 0.55 -1.98 -3.10
C 0.45 -2.08 0.35 0.17 -2.65 -2.44
C 0.27 -2.13 1.68 0.29 2.38 2.86
H 0.14 -0.13 5.55 -0.34 -0.03 0.33
H 1.41 0.47 4.51 -1.01 0.05 0.01
H -0.28 0.91 4.23 -1.67 2.05 -0.80
H 1.02 1.12 2.36 -0.04 0.16 0.05
H 1.42 1.14 -0.07 -0.13 0.01 -0.02
H 0.57 -1.80 -2.30 -0.19 -0.23 0.01
H 2.12 -1.03 -2.07 0.29 -0.22 -0.01
H -1.45 -1.22 -1.79 0.67 -1.90 0.08
H -1.88 0.14 -0.82 0.07 0.14 0.12
H -2.67 -0.17 -2.40 0.97 0.00 0.62
H -0.36 2.32 -3.51 1.09 0.68 -1.23
H -2.09 1.87 -3.39 0.80 0.40 0.30
H 0.32 -3.04 -0.23 0.02 1.18 0.65
H -0.04 -2.97 2.25 -0.34 -1.10 0.15

O=[N+]([O-])c1ccc(/C=C\CCO)cc1

Energy above the relaxed shape: 7.20 eV

25
positions, forces
O -2.32 -0.83 4.63 1.01 -1.86 1.13
N -2.09 -0.03 3.77 -1.34 0.01 -1.09
O -2.73 0.98 3.66 -0.81 2.06 0.28
C -1.19 -0.29 2.62 -4.60 5.73 1.93
C -1.25 0.67 1.70 2.33 2.73 -5.39
C -0.13 0.52 0.48 -6.93 4.64 2.42
C 0.54 -0.58 0.42 0.56 -2.21 3.98
C 1.57 -0.61 -0.55 2.86 -3.34 -4.53
C 1.51 -0.56 -1.95 -9.44 3.40 6.92
C 0.10 -0.06 -2.53 10.22 -2.58 -8.27
C 0.39 1.26 -3.11 7.67 -5.40 -0.77
O 0.72 2.14 -2.26 1.76 5.75 6.66
C 0.38 -1.49 1.70 7.19 -1.55 -10.14
C -0.37 -1.29 2.67 0.24 -6.04 6.07
H -1.91 1.65 1.60 1.49 -2.70 0.73
H -0.21 1.32 -0.32 0.49 -1.02 1.39
H 2.45 -1.22 -0.41 0.57 0.15 1.40
H 2.17 -0.91 -2.53 5.05 -2.18 -4.09
H -0.07 -0.70 -3.45 -0.37 0.24 1.26
H -0.60 -0.03 -1.93 -7.06 -0.08 6.24
H 1.27 1.35 -3.82 -0.91 -1.81 -0.43
H -0.30 1.60 -3.58 -8.51 3.58 -5.61
H 1.56 1.92 -1.84 -0.37 0.12 -0.05
H 1.02 -2.39 1.54 -0.47 0.56 0.84
H -0.32 -2.11 3.47 -0.63 1.79 -0.91

c1ccc([C@@H]2C[C@@H]2c2ccncc2)cc1

Energy above the relaxed shape: 0.42 eV

28
positions, forces
C -1.14 -0.95 3.06 -1.14 0.16 2.22
C -0.86 -1.83 2.06 -0.54 -1.56 -0.55
C 0.14 -1.50 1.15 -0.16 -2.30 -1.48
C 0.86 -0.34 1.24 0.25 0.90 0.19
C 1.92 -0.02 0.26 -1.08 0.66 -0.78
C 2.11 1.37 -0.28 -1.75 -0.16 0.02
C 1.53 0.31 -1.22 2.42 -0.17 0.65
C 0.17 0.30 -1.69 -1.13 0.33 -0.56
C -0.15 -0.34 -2.88 -0.53 -0.79 -0.63
C -1.47 -0.40 -3.35 0.58 1.79 1.73
N -2.47 0.27 -2.70 0.00 -1.77 -2.12
C -2.16 0.88 -1.60 -0.33 1.30 1.72
C -0.88 0.95 -1.05 0.33 -0.12 0.57
C 0.54 0.53 2.29 1.45 1.55 -0.16
C -0.40 0.22 3.23 -0.63 0.30 0.04
H -1.91 -1.19 3.82 0.54 0.17 -0.67
H -1.44 -2.80 2.00 0.87 1.41 -0.09
H 0.35 -2.23 0.32 -0.13 0.88 0.83
H 2.80 -0.59 0.35 0.82 -0.60 0.04
H 3.08 1.71 -0.48 0.90 0.29 -0.17
H 1.40 2.14 0.05 0.41 -0.43 -0.12
H 2.27 -0.07 -1.97 -0.68 0.23 0.64
H 0.64 -0.85 -3.44 -0.17 0.08 0.08
H -1.72 -0.87 -4.27 -0.21 -0.45 -0.59
H -2.99 1.39 -1.08 0.48 -0.27 -0.31
H -0.72 1.46 -0.11 -0.15 -0.01 -0.23
H 1.11 1.50 2.36 -0.57 -1.03 -0.01
H -0.64 0.93 4.03 0.11 -0.39 -0.26

C[C@@](O)(C#N)c1ccc(N)cc1

Energy above the relaxed shape: 1.15 eV

22
positions, forces
C -2.65 0.83 0.05 -0.01 0.09 0.11
C -1.77 -0.19 0.78 0.29 -0.29 0.06
O -1.85 0.15 2.15 3.38 -3.05 2.92
C -2.35 -1.54 0.58 0.03 0.08 -0.01
N -2.80 -2.59 0.43 -0.02 -0.07 0.00
C -0.34 -0.14 0.27 -0.04 0.00 -0.04
C 0.46 0.94 0.63 0.00 0.02 0.01
C 1.76 1.05 0.16 -0.01 -0.01 0.00
C 2.29 0.08 -0.69 -0.04 -0.03 0.00
N 3.62 0.15 -1.12 0.03 0.01 -0.01
C 1.49 -1.01 -1.05 0.03 0.02 0.01
C 0.19 -1.12 -0.57 0.02 0.02 -0.01
H -3.66 0.79 0.45 -0.01 0.01 -0.01
H -2.24 1.82 0.21 -0.01 -0.01 -0.02
H -2.67 0.61 -1.01 0.01 -0.02 0.01
H -1.05 -0.58 2.78 -3.60 3.26 -3.03
H 0.07 1.70 1.29 0.00 -0.01 0.00
H 2.37 1.89 0.46 0.00 0.01 0.00
H 3.81 -0.35 -1.97 0.00 -0.01 0.00
H 4.00 1.09 -1.14 0.00 0.00 0.01
H 1.89 -1.78 -1.70 0.00 0.00 0.00
H -0.41 -1.97 -0.86 -0.02 -0.02 -0.01

CC(=S)c1ccc(C)cc1

Energy above the relaxed shape: 0.29 eV

20
positions, forces
C 0.49 -0.07 3.29 0.03 0.01 -0.02
C -0.65 0.29 2.37 -0.06 0.02 -0.04
S -2.08 0.78 2.99 0.01 0.00 0.01
C -0.40 0.16 0.92 0.02 -0.02 -0.27
C -1.40 0.47 -0.02 -0.55 0.12 -1.70
C -1.22 0.37 -1.43 4.99 -1.52 4.65
C 0.08 -0.09 -1.86 -1.53 0.51 -0.34
C 0.33 -0.20 -3.33 0.16 -0.02 -0.03
C 1.07 -0.40 -0.93 -0.29 0.10 0.07
C 0.84 -0.27 0.43 -0.02 0.00 -0.01
H 1.35 0.57 3.09 -0.01 -0.01 0.00
H 0.18 0.07 4.32 -0.01 0.00 0.01
H 0.79 -1.10 3.14 0.00 0.01 0.00
H -2.36 0.81 0.34 -0.01 0.01 0.17
H -1.95 0.59 -2.08 -2.73 0.83 -2.43
H 0.45 0.79 -3.78 0.00 -0.02 0.00
H 1.23 -0.78 -3.53 0.03 -0.01 -0.04
H -0.50 -0.68 -3.84 -0.01 -0.01 0.00
H 2.04 -0.74 -1.28 -0.04 0.01 -0.04
H 1.63 -0.52 1.12 0.01 0.00 0.01

C=NOC(=O)CCC(C)=O

Energy above the relaxed shape: 2.79 eV

19
positions, forces
C 3.06 1.07 -2.25 1.69 8.42 -11.45
N 2.01 1.21 -1.76 -5.47 -0.57 4.18
O 2.25 0.27 -0.74 -2.33 -1.56 3.42
C 1.18 0.07 0.09 0.27 -0.25 0.14
O 1.33 -0.68 1.01 -0.11 -0.09 0.17
C -0.09 0.83 -0.20 0.06 0.03 -0.03
C -1.17 0.40 0.78 -0.01 0.01 0.03
C -1.60 -1.04 0.56 0.00 -0.01 -0.03
C -2.20 -1.75 1.74 0.02 -0.01 0.00
O -1.45 -1.58 -0.52 0.00 0.01 0.02
H 2.98 1.98 -3.32 0.64 -2.50 2.67
H 3.93 0.68 -2.33 5.28 -3.49 0.91
H 0.11 1.89 -0.14 -0.02 0.01 0.01
H -0.39 0.62 -1.22 -0.02 -0.01 -0.03
H -0.85 0.53 1.81 0.00 0.00 -0.02
H -2.06 1.02 0.63 0.00 -0.01 0.00
H -1.41 -1.93 2.47 0.00 0.00 0.00
H -2.96 -1.12 2.22 0.00 0.01 0.00
H -2.64 -2.69 1.42 0.00 0.00 0.01